Reaction enthalpies from bond strengths, calculated (isolated molecules, 298.15 K, bond dissociation enthalpies in kJ/mol, ±3 kJ/mol)

OCc1ccc2ccc(CO)nc2c1 + bromine (BrBr) → OCc1ccc2ccc(Br)cc2n1 + OCBr; broken C-C in OCc1ccc2ccc(CO)nc2c1 417.3, Br-Br in bromine (BrBr) 192.5; formed C-Br in OCc1ccc2ccc(Br)cc2n1 342.6, C-Br in OCBr 287.5; ΔH 609.8 - 630.1 = -20.3 kJ/mol

CSC#CCc1ccc([N+](=O)[O-])cc1 + methane (C) → CCc1ccc([N+](=O)[O-])cc1 + methylthioacetylene (C#CSC); broken C-C in CSC#CCc1ccc([N+](=O)[O-])cc1 415.1, C-H in methane (C) 438.0; formed C-C in CCc1ccc([N+](=O)[O-])cc1 323.2, C-H in methylthioacetylene (C#CSC) 504.7; ΔH 853.1 - 827.9 = 25.2 kJ/mol